Relaxed molecules, calculated positions (Å). Atoms in the order of the SMILES, hydrogens last

atom	x (Å)	y (Å)	z (Å)
C1	-0.84	4.75	-1.03
C2	-1.68	4.33	-0.27
C3	-2.69	3.81	0.65
C4	-2.51	2.37	1.01
C5	-1.53	1.56	0.57
C6	-1.41	0.18	0.96
C7	-0.42	-0.64	0.52
C8	-0.33	-2.02	0.93
C9	0.60	-2.93	0.57
C10	1.73	-2.79	-0.30
C11	2.68	-3.72	-0.66
C12	3.58	-3.06	-1.54
C13	3.12	-1.79	-1.66
O14	2.00	-1.60	-0.91
H15	-0.10	5.12	-1.70
H16	-3.67	3.96	0.20
H17	-2.68	4.42	1.56
H18	-3.25	1.97	1.69
H19	-0.79	1.96	-0.11
H20	-2.16	-0.22	1.64
H21	0.32	-0.25	-0.16
H22	-1.11	-2.35	1.61
H23	0.50	-3.93	0.99
H24	2.71	-4.74	-0.32
H25	4.45	-3.47	-2.03
H26	3.46	-0.93	-2.21

Bonds of each atom but hydrogen, with their lengths:
C1: C2 1.21, H15 1.06
C2: C1 1.21, C3 1.46
C3: C2 1.46, C4 1.50, H16 1.09, H17 1.10
C4: C3 1.50, C5 1.35, H18 1.08
C5: C4 1.35, C6 1.44, H19 1.08
C6: C5 1.44, C7 1.36, H20 1.09
C7: C6 1.36, C8 1.44, H21 1.08
C8: C7 1.44, C9 1.35, H22 1.09
C9: C8 1.35, C10 1.43, H23 1.09
C10: C9 1.43, C11 1.38, O14 1.36
C11: C10 1.38, C12 1.42, H24 1.08
C12: C11 1.42, C13 1.36, H25 1.08
C13: C12 1.36, O14 1.36, H26 1.08
O14: C10 1.36, C13 1.36

Double bonds: C4=C5, C6=C7, C8=C9
Triple bond: C1#C2
Aromatic bonds: C10:C11, C10:O14, C11:C12, C12:C13, C13:O14

C4=C5 E: C3 and C6 on opposite sides
C6=C7 E: C5 and C8 on opposite sides
C8=C9 Z: C7 and C10 on the same side

SMILES: C#CC/C=C/C=C/C=C\c1ccco1


atom	x (Å)	y (Å)	z (Å)
C1	-1.08	-1.20	1.29
C2	-0.32	-0.35	0.38
C3	0.31	0.36	-0.37
C4	1.02	1.15	-1.22
N5	1.64	1.81	-1.95
O6	2.27	2.51	-2.70
H7	-2.14	-1.18	1.03
H8	-0.97	-0.86	2.31
H9	-0.73	-2.23	1.23

Bonds of each atom but hydrogen, with their lengths:
C1: C2 1.46, H7 1.09, H8 1.08, H9 1.09
C2: C1 1.46, C3 1.21
C3: C2 1.21, C4 1.36
C4: C3 1.36, N5 1.16
N5: C4 1.16, O6 1.20
O6: N5 1.20

Triple bonds: C2#C3, C4#N5

SMILES: CC#CC#[N+][O-]